## Reaction enthalpies from bond strengths (calculated, gas phase, 298.15 K, bond dissociation enthalpies in kJ/mol, ±2 kJ/mol)

CON1CCN(C(N)=O)CC1 + chlorine (ClCl) -> CON1CCN(C(N)=O)C(Cl)C1 + hydrogen chloride (Cl)
Broken: C-H in CON1CCN(C(N)=O)CC1 386, Cl-Cl in chlorine (ClCl) 242
Formed: C-Cl in CON1CCN(C(N)=O)C(Cl)C1 336, H-Cl in hydrogen chloride (Cl) 431
ΔH = 628 - 767 = -139 kJ/mol

CON1CCN(C=O)CC1 + methane (C) -> ethane (CC) + O=CN1CCN(O)CC1
Broken: C-O in CON1CCN(C=O)CC1 231, C-H in methane (C) 438
Formed: C-C in ethane (CC) 377, O-H in O=CN1CCN(O)CC1 317
ΔH = 669 - 694 = -25 kJ/mol

CON1CCN(Cl)CC1 + ammonia (N) -> NCl + CON1CCNCC1
Broken: Cl-N in CON1CCN(Cl)CC1 242, N-H in ammonia (N) 449
Formed: Cl-N in NCl 256, N-H in CON1CCNCC1 397
ΔH = 691 - 653 = 38 kJ/mol